**Conformers of CCO[C@@H]1CCCC[C@@H](S(C)(=O)=O)c2nccnc21 (computed, isolated molecules, atoms numbered as in the SMILES, hydrogens last, from a machine-learned potential, ±0.1 kcal/mol)**

conformer: shape, ΔE (kcal/mol)
1: C1-C2-O3-C4 -179°; C2-O3-C4-C5 -171°; C8-C9-S10-C11 56°, 0.00
2: C1-C2-O3-C4 61°; C2-O3-C4-C5 -176°; C8-C9-S10-C11 55°, 1.71
3: C1-C2-O3-C4 -177°; C2-O3-C4-C5 -167°; C8-C9-S10-C11 -75°, 3.41
4: C1-C2-O3-C4 -177°; C2-O3-C4-C5 -77°; C8-C9-S10-C11 54°, 3.42
5: C1-C2-O3-C4 -69°; C2-O3-C4-C5 -147°; C8-C9-S10-C11 -78°, 4.83